Geometry, computed (gas phase, Å, at the energy minimum)

CSCO/C=C\S, C4H8OS2

Rotational constants (GHz): 4.458, 0.720, 0.689

15
C4H8OS2
H 1.934 -0.699 0.618
C 1.018 -1.003 0.119
H -0.547 0.578 1.945
S -0.263 2.538 -2.299
S -0.126 -1.704 1.315
H 1.236 -1.795 -0.600
O 0.547 0.159 -0.537
C -0.943 0.931 -2.180
C -0.195 -0.313 2.458
H -1.789 0.745 -2.822
H -0.898 -0.579 3.241
H 0.740 2.327 -1.441
C -0.511 -0.042 -1.377
H 0.783 -0.132 2.899
H -0.987 -1.011 -1.338

C=C(C)/N=C\C=C\[N+](=O)[O-], C6H8N2O2

Rotational constants (GHz): 3.247, 0.570, 0.527

18
C6H8N2O2
O -2.988 -1.443 0.912
O -3.471 -2.921 -0.607
C 1.212 1.247 0.174
H -0.899 -0.298 0.499
H 0.139 2.918 0.856
C -1.524 -1.775 -0.841
N 1.438 0.308 -0.852
H -1.420 -2.380 -1.726
H 2.071 1.993 1.984
C 2.252 1.214 1.248
C 0.225 2.146 0.107
H -0.472 2.153 -0.720
H 3.240 1.350 0.812
H 2.249 0.246 1.751
C -0.672 -0.850 -0.402
H 0.798 -1.255 -1.956
C 0.573 -0.593 -1.123
N -2.751 -2.060 -0.115